Proton affinities (computed, isolated molecules, 298.15 K, ±2 kJ/mol)

O=Cc1ccc(C=O)s1

ion formed,atom,proton affinity (kJ/mol)
O=Cc1ccc(C=[OH+])s1,O,819

O=Cc1ccc(CO)s1

ion formed,atom,proton affinity (kJ/mol)
OCc1ccc(C=[OH+])s1,O,876
O=Cc1ccc(C[OH2+])s1,O,775

2-formylthiophene (O=Cc1cccs1)

ion formed,atom,proton affinity (kJ/mol)
[OH+]=Cc1cccs1,O,848

OCCc1ccc(-c2ccc(F)cc2)s1

ion formed,atom,proton affinity (kJ/mol)
[OH2+]CCc1ccc(-c2ccc(F)cc2)s1,O,810

OCc1ccc(CCl)s1

ion formed,atom,proton affinity (kJ/mol)
[OH2+]Cc1ccc(CCl)s1,O,793